Computed conformers (gas phase, atoms numbered as in the SMILES, hydrogens last, ±0.1 kcal/mol)

COc1ccc2ccc(-c3ccccc3)nc2c1

| conformer | shape | energy above the lowest (kcal/mol) |
| --- | --- | --- |
| 1 | C1-O2-C3-C4 180°; C8-C9-C10-C11 -26° | 0.00 |
| 2 | C1-O2-C3-C4 0°; C8-C9-C10-C11 -155° | 2.23 |

C=CCCNC(=O)[C@H](N)[C@H]1CO1

| conformer | shape | energy above the lowest (kcal/mol) |
| --- | --- | --- |
| 1 | C1-C2-C3-C4 -9°; C2-C3-C4-N5 -68°; C3-C4-N5-C6 122°; C4-N5-C6-O7 1°; N5-C6-C8-N9 14°; hydrogen bond N5-H···N9 2.15 Å; hydrogen bond N9-H···O12 2.26 Å | 0.00 |
| 2 | C1-C2-C3-C4 -111°; C2-C3-C4-N5 62°; C3-C4-N5-C6 76°; C4-N5-C6-O7 7°; N5-C6-C8-N9 168°; hydrogen bond N5-H···O12 2.07 Å; hydrogen bond N9-H···O7 2.11 Å | 0.03 |
| 3 | C1-C2-C3-C4 -8°; C2-C3-C4-N5 -67°; C3-C4-N5-C6 -82°; C4-N5-C6-O7 -7°; N5-C6-C8-N9 13° | 0.03 |
| 4 | C1-C2-C3-C4 113°; C2-C3-C4-N5 178°; C3-C4-N5-C6 81°; C4-N5-C6-O7 1°; N5-C6-C8-N9 15°; hydrogen bond N9-H···O12 2.25 Å | 0.20 |
| 5 | C1-C2-C3-C4 116°; C2-C3-C4-N5 61°; C3-C4-N5-C6 81°; C4-N5-C6-O7 6°; N5-C6-C8-N9 175°; hydrogen bond N5-H···O12 2.08 Å; hydrogen bond N9-H···O7 2.10 Å | 0.48 |

C=CCCNC(=O)[C@H](N)[C@@H]1CO1

| conformer | shape | energy above the lowest (kcal/mol) |
| --- | --- | --- |
| 1 | C1-C2-C3-C4 114°; C2-C3-C4-N5 -62°; C3-C4-N5-C6 -75°; C4-N5-C6-O7 -7°; N5-C6-C8-N9 18° | 0.00 |
| 2 | C1-C2-C3-C4 -116°; C2-C3-C4-N5 -63°; C3-C4-N5-C6 -86°; C4-N5-C6-O7 0°; N5-C6-C8-N9 -24° | 1.19 |
| 3 | C1-C2-C3-C4 -9°; C2-C3-C4-N5 -68°; C3-C4-N5-C6 121°; C4-N5-C6-O7 3°; N5-C6-C8-N9 -19° | 1.20 |
| 4 | C1-C2-C3-C4 -115°; C2-C3-C4-N5 -178°; C3-C4-N5-C6 -84°; C4-N5-C6-O7 0°; N5-C6-C8-N9 -24° | 1.26 |
| 5 | C1-C2-C3-C4 -2°; C2-C3-C4-N5 -180°; C3-C4-N5-C6 -82°; C4-N5-C6-O7 -3°; N5-C6-C8-N9 16° | 1.36 |

C=C[C@H](NC(C)=O)O/C=C/SC

| conformer | shape | energy above the lowest (kcal/mol) |
| --- | --- | --- |
| 1 | C1-C2-C3-N4 -113°; C2-C3-N4-C5 119°; C3-N4-C5-C6 -176°; C2-C3-O8-C9 -164°; C3-O8-C9-C10 3° | 0.00 |
| 2 | C1-C2-C3-N4 -113°; C2-C3-N4-C5 120°; C3-N4-C5-C6 179°; C2-C3-O8-C9 -164°; C3-O8-C9-C10 -1° | 0.00 |
| 3 | C1-C2-C3-N4 -21°; C2-C3-N4-C5 142°; C3-N4-C5-C6 177°; C2-C3-O8-C9 -167°; C3-O8-C9-C10 -165° | 0.36 |
| 4 | C1-C2-C3-N4 114°; C2-C3-N4-C5 153°; C3-N4-C5-C6 170°; C2-C3-O8-C9 -84°; C3-O8-C9-C10 9° | 0.86 |
| 5 | C1-C2-C3-N4 -113°; C2-C3-N4-C5 138°; C3-N4-C5-C6 -179°; C2-C3-O8-C9 -171°; C3-O8-C9-C10 -174° | 1.15 |

C=C[C@H](NC(C)=O)O/C=C\SC

| conformer | shape | energy above the lowest (kcal/mol) |
| --- | --- | --- |
| 1 | C1-C2-C3-N4 120°; C2-C3-N4-C5 143°; C3-N4-C5-C6 172°; C2-C3-O8-C9 -172°; C3-O8-C9-C10 -160° | 0.00 |
| 2 | C1-C2-C3-N4 122°; C2-C3-N4-C5 144°; C3-N4-C5-C6 172°; C2-C3-O8-C9 -171°; C3-O8-C9-C10 -161° | 0.01 |
| 3 | C1-C2-C3-N4 123°; C2-C3-N4-C5 142°; C3-N4-C5-C6 178°; C2-C3-O8-C9 -168°; C3-O8-C9-C10 -169° | 0.11 |
| 4 | C1-C2-C3-N4 121°; C2-C3-N4-C5 143°; C3-N4-C5-C6 178°; C2-C3-O8-C9 -166°; C3-O8-C9-C10 -173° | 0.18 |
| 5 | C1-C2-C3-N4 -113°; C2-C3-N4-C5 143°; C3-N4-C5-C6 173°; C2-C3-O8-C9 -173°; C3-O8-C9-C10 -155° | 1.18 |

CSc1c(C(=O)O)c(OCP(C)C)cc2ncnnc12

| conformer | shape | energy above the lowest (kcal/mol) |
| --- | --- | --- |
| 1 | C1-S2-C3-C4 125°; C3-C4-C5-O6 -97°; C4-C5-O7-H24 -179°; C4-C8-O9-C10 -176°; C8-O9-C10-P11 175° | 0.00 |
| 2 | C1-S2-C3-C4 -124°; C3-C4-C5-O6 -95°; C4-C5-O7-H24 -179°; C4-C8-O9-C10 -169°; C8-O9-C10-P11 96° | 1.42 |
| 3 | C1-S2-C3-C4 122°; C3-C4-C5-O6 -90°; C4-C5-O7-H24 -180°; C4-C8-O9-C10 178°; C8-O9-C10-P11 -99° | 1.85 |
| 4 | C1-S2-C3-C4 125°; C3-C4-C5-O6 -99°; C4-C5-O7-H24 -179°; C4-C8-O9-C10 -170°; C8-O9-C10-P11 74° | 1.97 |
| 5 | C1-S2-C3-C4 -123°; C3-C4-C5-O6 92°; C4-C5-O7-H24 179°; C4-C8-O9-C10 -179°; C8-O9-C10-P11 78° | 2.35 |